Calculated electron affinities of radicals (gas phase, 298.15 K, ±0.6 kcal/mol)

radical,anion,electron affinity (kcal/mol)
COC(=O)[C]1CCN(NC(C)=O)C(=O)C1,COC(=O)[C-]1CCN(NC(C)=O)C(=O)C1,45.5
COC(=O)C1CCN([N]C(C)=O)C(=O)C1,COC(=O)C1CCN([N-]C(C)=O)C(=O)C1,62.1
[CH2]C(=O)NN1CCC(C(=O)OC)CC1=O,[CH2-]C(=O)NN1CCC(C(=O)OC)CC1=O,47.4
COC(=O)C1[CH]C(=O)N(NC(C)=O)CC1,COC(=O)C1[CH-]C(=O)N(NC(C)=O)CC1,50.6